Computed conformers (gas phase, atoms numbered as in the SMILES, hydrogens last, ±0.004 eV)

**NN[C@@H]1C[C@H](Cl)[C@H]1N**

conformer  shape                                                   relative energy (eV)
1          H9-N1-N2-C3 -81°; N1-N2-C3-C4 -179°; C5-C7-N8-H17 43°   0.000
2          H9-N1-N2-C3 85°; N1-N2-C3-C4 172°; C5-C7-N8-H17 -76°    0.019
3          H9-N1-N2-C3 -86°; N1-N2-C3-C4 -67°; C5-C7-N8-H17 -78°   0.025
4          H9-N1-N2-C3 -86°; N1-N2-C3-C4 -66°; C5-C7-N8-H17 -175°  0.040
5          H9-N1-N2-C3 -156°; N1-N2-C3-C4 173°; C5-C7-N8-H17 178°  0.053

**CC(=O)C/C=C(/O)C[S@@](C)=O**

conformer  shape                                                                                                                          relative energy (eV)
1          C1-C2-C4-C5 -79°; C2-C4-C5-C6 -79°; C5-C6-O7-H18 -161°; C5-C6-C8-S9 131°; C6-C8-S9-C10 -57°; hydrogen bond O7-H···O11 1.78 Å   0.000
2          C1-C2-C4-C5 72°; C2-C4-C5-C6 72°; C5-C6-O7-H18 -154°; C5-C6-C8-S9 124°; C6-C8-S9-C10 -59°; hydrogen bond O7-H···O11 1.81 Å     0.080
3          C1-C2-C4-C5 75°; C2-C4-C5-C6 72°; C5-C6-O7-H18 155°; C5-C6-C8-S9 -118°; C6-C8-S9-C10 -174°; hydrogen bond O7-H···O11 1.90 Å    0.099
4          C1-C2-C4-C5 -75°; C2-C4-C5-C6 -73°; C5-C6-O7-H18 155°; C5-C6-C8-S9 -121°; C6-C8-S9-C10 -168°; hydrogen bond O7-H···O11 1.86 Å  0.134
5          C1-C2-C4-C5 -168°; C2-C4-C5-C6 103°; C5-C6-O7-H18 2°; C5-C6-C8-S9 -75°; C6-C8-S9-C10 -35°                                      0.138

**C=CS(=O)(=O)CCC#N**

conformer  shape                                                   relative energy (eV)
1          C1-C2-S3-O4 -135°; C2-S3-C6-C7 176°; S3-C6-C7-C8 -180°  0.000
2          C1-C2-S3-O4 132°; C2-S3-C6-C7 72°; S3-C6-C7-C8 -80°     0.006
3          C1-C2-S3-O4 137°; C2-S3-C6-C7 -68°; S3-C6-C7-C8 -178°   0.038
4          C1-C2-S3-O4 -3°; C2-S3-C6-C7 177°; S3-C6-C7-C8 82°      0.101
5          C1-C2-S3-O4 -2°; C2-S3-C6-C7 -69°; S3-C6-C7-C8 -79°     0.107

**C=CNC(=O)c1onc(N(O)C#N)c1C#N**

conformer  shape                                                                                          relative energy (eV)
1          C1-C2-N3-C4 -179°; C2-N3-C4-O5 0°; N3-C4-C6-O7 1°; N8-C9-N10-O11 134°; C9-N10-O11-H21 112°     0.000
2          C1-C2-N3-C4 1°; C2-N3-C4-O5 0°; N3-C4-C6-O7 1°; N8-C9-N10-O11 134°; C9-N10-O11-H21 111°        0.062
3          C1-C2-N3-C4 -180°; C2-N3-C4-O5 0°; N3-C4-C6-O7 -177°; N8-C9-N10-O11 138°; C9-N10-O11-H21 120°  0.080
4          C1-C2-N3-C4 179°; C2-N3-C4-O5 0°; N3-C4-C6-O7 0°; N8-C9-N10-O11 -11°; C9-N10-O11-H21 106°      0.114

**NC(=O)[C@@]12CCCCC[C@@]1(C(F)(F)F)[C@@H]2C(=O)Nc1ccccc1**

conformer  shape                                                                                                 relative energy (eV)
1          H25-N1-C2-O3 -6°; N1-C2-C4-C5 19°; C9-C10-C11-F12 -48°; C10-C15-C16-O17 -106°; C15-C16-N18-C19 -179°  0.000
2          H25-N1-C2-O3 -8°; N1-C2-C4-C5 28°; C9-C10-C11-F12 76°; C10-C15-C16-O17 -102°; C15-C16-N18-C19 180°    0.033

**NC(=O)[C@@]12CCCCC[C@]1(C(F)(F)F)[C@@H]2C(=O)Nc1ccccc1**

conformer  shape                                                                                                  relative energy (eV)
1          H25-N1-C2-O3 169°; N1-C2-C4-C5 97°; C9-C10-C11-F12 -179°; C10-C15-C16-O17 -43°; C15-C16-N18-C19 -179°  0.000
2          H25-N1-C2-O3 170°; N1-C2-C4-C5 97°; C9-C10-C11-F12 177°; C10-C15-C16-O17 -125°; C15-C16-N18-C19 179°   0.043
3          H25-N1-C2-O3 170°; N1-C2-C4-C5 98°; C9-C10-C11-F12 177°; C10-C15-C16-O17 -122°; C15-C16-N18-C19 178°   0.044
4          H25-N1-C2-O3 164°; N1-C2-C4-C5 -81°; C9-C10-C11-F12 66°; C10-C15-C16-O17 14°; C15-C16-N18-C19 178°     0.055
5          H25-N1-C2-O3 -12°; N1-C2-C4-C5 104°; C9-C10-C11-F12 58°; C10-C15-C16-O17 46°; C15-C16-N18-C19 -180°    0.077